Calculated isomers of C12H18N2O5 (isolated molecules, 298.15 K, ±3 kJ/mol)

| isomer | relative enthalpy (kJ/mol) |
| --- | --- |
| COC(=O)c1c(NO)ccc([C@H](CO)OC)c1CN | 379.7 |
| O=C(NC1CCCC1)c1c(NOCCO)coc1O | 367.8 |
| CC(=O)N[C@H]1C[C@]2(C(=O)O)CCCO[C@H]2[C@@H]1C(N)=O | 0.0 |
| CC(=O)N[C@H]1[C@H](CO/C=N\O)[C@@H]2CC[C@@H]2[C@H]1C(=O)O | 322.5 |
| NC(=O)N(C(=O)[C@@H]1CC[C@@H](O)CC1)[C@H]1C[C@@H]1C(=O)O | 75.3 |